Geometry, computed (isolated molecules, Å, at the energy minimum):

16
C4H6BNO4
H 0.360 1.237 1.158
N 3.013 -1.214 1.435
O -2.030 1.642 -0.678
O -2.588 0.950 1.500
C -0.247 0.423 0.744
C 0.444 -0.025 -0.497
C 1.210 -1.356 -0.478
O 1.767 -1.637 -1.718
H -0.261 -0.361 1.499
C 2.235 -1.289 0.584
O 0.431 0.594 -1.542
H -1.307 1.622 -1.314
H 1.593 -0.857 -2.266
H -3.422 1.373 1.281
H 0.496 -2.135 -0.192
B -1.694 1.035 0.485
SMILES: N#C[C@H](O)C(=O)CB(O)O

13
C4H5NO3
O -1.828 -0.027 0.866
H 0.239 1.718 1.252
H 0.317 0.346 2.349
C 0.425 0.643 1.307
N 0.909 0.935 -2.307
C -0.671 -0.051 0.528
C 0.364 0.142 -1.666
O -1.426 -1.386 -1.325
C -0.297 -0.815 -0.754
O 1.720 0.291 0.884
H -2.174 -1.075 -0.794
H 0.443 -1.575 -0.492
H 1.978 0.854 0.151
SMILES: N#C[C@H](O)C(=O)CO

12
C4H4ClNO2
N 0.577 2.097 -1.939
C 1.313 0.505 0.000
O -2.134 -0.899 0.689
C 0.925 1.392 -1.092
H -1.745 -1.208 1.520
O 0.165 -0.417 1.871
C 0.125 -0.138 0.699
H 1.937 -0.297 -0.397
C -1.111 -0.509 -0.112
Cl -0.504 -1.847 -1.194
H 1.886 1.049 0.747
H -1.435 0.271 -0.793
SMILES: N#CCC(=O)[C@H](O)Cl

23
C11H8N2O2
H 1.325 1.327 3.126
H 0.651 -1.869 1.303
H 0.295 1.523 1.701
H 0.155 1.260 -3.187
N -1.125 -0.653 3.471
C -1.585 0.606 -2.112
H -1.553 -1.240 0.726
H 3.053 -1.368 0.325
C -0.300 0.001 2.994
C -2.071 -0.100 -1.012
C -0.209 0.719 -2.326
C -1.178 -0.687 -0.124
C -2.503 1.213 -3.033
C 0.194 -0.567 -0.327
C 0.755 0.793 2.370
C 0.674 0.133 -1.434
O 2.908 0.196 1.565
C 1.726 -0.046 1.549
H -3.136 -0.194 -0.862
H 1.740 0.198 -1.601
N -3.243 1.705 -3.775
O 2.244 -1.792 0.007
C 1.181 -1.160 0.658
SMILES: N#CCC(=O)[C@H](O)c1ccc(C#N)cc1

19
C5H8BNO4
C -0.450 -1.296 0.188
B 0.613 2.093 -1.392
H 0.711 1.611 0.715
C 0.164 1.209 -0.146
H 0.254 3.720 -2.372
N -2.534 -2.838 2.506
H 2.068 0.936 -1.890
O 1.668 1.768 -2.173
H 0.908 -2.452 -0.481
H -1.022 -0.156 1.954
C -1.711 -2.108 2.152
O 0.022 -2.572 -0.113
C 0.540 -0.233 -0.263
H -1.394 -1.112 -0.338
H -0.896 1.334 0.071
C -0.693 -1.163 1.699
H 0.238 -1.368 2.226
O 1.613 -0.596 -0.711
O -0.099 3.224 -1.630
SMILES: N#CC[C@H](O)C(=O)CB(O)O

18
C6H7F2NO2
O -0.697 -1.774 1.842
H 1.788 -1.740 1.820
H 0.534 0.496 -1.548
F -0.771 2.520 -2.384
C 2.362 -0.216 0.520
N 3.080 0.634 0.207
H -1.915 0.900 -2.192
C -1.307 1.565 -1.585
F -2.124 2.192 -0.699
C 1.422 -1.263 0.913
H 0.310 1.589 -0.196
C 0.006 -0.743 1.220
H -1.478 -1.937 1.294
C -0.202 0.869 -0.833
C -0.733 -0.296 -0.036
H 1.376 -2.025 0.136
H 0.084 0.124 1.885
O -1.735 -0.895 -0.363
SMILES: N#CC[C@H](O)C(=O)CC(F)F